Enthalpies of isomers (computed, gas phase, 298.15 K, ±0.3 kcal/mol)

C16H17N:

| isomer | enthalpy above the lowest of these (kcal/mol) |
| --- | --- |
| C#C[C@@H]1C[C@@H](Cc2ccccc2)CC[C@H]1C#N | 0.0 |
| C#C[C@@H]1C[C@H](Cc2ccccc2)CC[C@@H]1C#N | 0.5 |
| C#C[C@@H]1C[C@H](Cc2ccccc2)CC[C@H]1C#N | 0.7 |
| C#C[C@@H]1C[C@@H](Cc2ccccc2)CC[C@@H]1C#N | 0.8 |

C13H21NO4:

| isomer | enthalpy above the lowest of these (kcal/mol) |
| --- | --- |
| COC(=O)[C@@H]1CCC[C@@H]2C[C@](O)(/C=N\O)CC[C@H]21 | 0.0 |
| COC(=O)[C@@H]1CCC[C@@H]2C[C@@](O)(/C=N\O)CC[C@H]21 | 0.6 |
| COC(=O)[C@@H]1CCC[C@@H]2C[C@](O)(/C=N/O)CC[C@@H]21 | 4.0 |
| COC(=O)[C@@H]1CCC[C@H]2C[C@@](O)(/C=N/O)CC[C@@H]21 | 8.0 |